## Computed tautomeric equilibria (gas phase, 298.15 K, machine-learned potential, ±0.02 eV)

tautomer A,tautomer B,ΔH (A to B) (eV),ΔG (A to B) (eV),B at equilibrium (%)
CC(C)(C)c1cccc(=S)[nH]1,CC(C)(C)c1cccc(S)n1,-0.063,-0.079,96
CC(C)=C1C=CC=C(C(C)(C)C)N1,CC(C)c1cccc(C(C)(C)C)n1,-1.014,-0.965,>99